Bonds broken and formed, calculated (gas phase, 298.15 K, bond dissociation enthalpies in kcal/mol, ±0.5 kcal/mol):

CC(N)(O)CCO + O -> OCO + CC(C)(N)O: ΔH 6.9 kcal/mol
  broken: C-C in CC(N)(O)CCO 89.6, O-H in O 118.6
  formed: C-O in OCO 98.7, C-H in CC(C)(N)O 102.6

O=C(O)CC1CCCCC1 + CCl -> COC(=O)CC1CCCCC1 + Cl: ΔH 2.6 kcal/mol
  broken: O-H in O=C(O)CC1CCCCC1 109.2, C-Cl in CCl 83.6
  formed: O-C in COC(=O)CC1CCCCC1 87.2, H-Cl in Cl 103.0

CCc1ccccc1C(C)(C)C + Cl -> CCl + Cc1ccccc1C(C)(C)C: ΔH 7.0 kcal/mol
  broken: C-C in CCc1ccccc1C(C)(C)C 76.4, Cl-H in Cl 103.0
  formed: C-Cl in CCl 83.6, C-H in Cc1ccccc1C(C)(C)C 88.8

COC(=O)CS(=O)(=O)NCC=O + CCl -> CNS(=O)(=O)CC(=O)OC + O=CCCl: ΔH 2.4 kcal/mol
  broken: N-C in COC(=O)CS(=O)(=O)NCC=O 84.2, C-Cl in CCl 83.6
  formed: N-C in CNS(=O)(=O)CC(=O)OC 90.8, C-Cl in O=CCCl 74.6

N#CC=CCBr + N -> NC=CCBr + C#N: ΔH 8.4 kcal/mol
  broken: C-C in N#CC=CCBr 132.2, N-H in N 107.2
  formed: C-N in NC=CCBr 104.7, C-H in C#N 126.3